# Calculated proton affinities (gas phase, 298.15 K, machine-learned potential, ±0.5 kcal/mol)

## NCC(=O)OCC1CC1

| ion formed | atom | proton affinity (kcal/mol) |
| --- | --- | --- |
| [NH3+]CC(=O)OCC1CC1 | N | 218.7 |
| NCC(=[OH+])OCC1CC1 | O | 212.2 |

## CC(=N)C1CO1

| ion formed | atom | proton affinity (kcal/mol) |
| --- | --- | --- |
| CC(=[NH2+])C1CO1 | N | 223.3 |

## C=CCCC(O)(F)C#N

| ion formed | atom | proton affinity (kcal/mol) |
| --- | --- | --- |
| C=CCCC(O)(F)C#[NH+] | N | 183.0 |
| C=CCCC([OH2+])(F)C#N | O | 174.6 |

## OCC(Br)B(O)O

| ion formed | atom | proton affinity (kcal/mol) |
| --- | --- | --- |
| OB(O)C(Br)C[OH2+] | O | 194.6 |

## CN(C)C(=O)CC=O

| ion formed | atom | proton affinity (kcal/mol) |
| --- | --- | --- |
| CN(C)C(=[OH+])CC=O | O | 220.6 |

## NCN1CCC(Cl)C1

| ion formed | atom | proton affinity (kcal/mol) |
| --- | --- | --- |
| NC[NH+]1CCC(Cl)C1 | N | 231.1 |
| [NH3+]CN1CCC(Cl)C1 | N | 224.7 |

## O=CN1C=CC=CC1

| ion formed | atom | proton affinity (kcal/mol) |
| --- | --- | --- |
| [OH+]=CN1C=CC=CC1 | O | 209.0 |